Isomers, calculated (gas phase, 298.15 K)

C7H12N2O (±0.009 eV):

isomer,enthalpy above the lowest of these (eV)
N[C@@]12CC[C@@H]1C[C@H]2/C=N\O,0.000
N[C@@]12CC[C@@H]1C[C@@H]2/C=N\O,0.004
N[C@@]12CC[C@H]1C[C@@H]2/C=N/O,2.042
N[C@@]12CC[C@@H]1C[C@H]2/C=N/O,0.008

C10H11N (±0.009 eV):

isomer,enthalpy above the lowest of these (eV)
N#C[C@H]1C=C[C@@H](C2CC2)C=C1,0.000
N#C[C@H]1C=C[C@H](C2CC2)C=C1,0.000

C14H25N3O2 (±0.04 eV):

isomer,enthalpy above the lowest of these (eV)
CO[C@@](O)(c1cc[nH]c1)[C@H]1CCC[C@@H](N(C)C)CN1,1.559
O=C(NC1CCOCC1)N[C@@H]1CCN[C@@H]2CCC[C@H]21,0.000

C7H11F2NS (±0.009 eV):

isomer,enthalpy above the lowest of these (eV)
FC(F)[C@@]12CCC[C@@H]1SCN2,0.000
FC(F)[C@@]12CCC[C@H]1SCN2,0.640

C16H25NO4S3 (±0.015 eV):

isomer,enthalpy above the lowest of these (eV)
C#C[C@@]1(S)CCC[C@@](O)(C(=O)NS(=O)(=O)[C@@H]2CCCC[C@H]2SC)C1,0.152
C#C[C@@]1(S)CCC[C@@](O)(C(=O)NS(=O)(=O)[C@@H]2CCCC[C@@H]2SC)C1,0.000
C#C[C@@]1(S)CCC[C@@](O)(C(=O)NS(=O)(=O)[C@H]2CCCC[C@@H]2SC)C1,0.088

C11H23BN4O4S (±0.013 eV):

isomer,enthalpy above the lowest of these (eV)
CC(C)(C[N+](=O)[O-])[C@@H]1NC[C@H]2SCN(CN)[C@@H]2[C@@H]1B(O)O,0.070
CC(C)(C[N+](=O)[O-])[C@@H]1NC[C@@H]2SCN(CN)[C@H]2[C@H]1B(O)O,0.107
CC(C)(C[N+](=O)[O-])[C@@H]1NC[C@@H]2SCN(CN)[C@@H]2[C@@H]1B(O)O,0.000
CC(C)(C[N+](=O)[O-])[C@@H]1NC[C@@H]2SCN(CN)[C@H]2[C@@H]1B(O)O,0.299